Geometry (calculated, isolated molecules, Å, at the energy minimum)

CS[C@@H]1C[C@H](S)CC[C@H]1Cl, C7H13ClS2

23
CS[C@@H]1C[C@H](S)CC[C@H]1Cl
S -2.2282 2.8656 0.1034
H -2.0750 0.0057 0.7248
H 1.8639 1.1899 0.5796
C 0.1013 -3.3995 1.0751
H -2.4908 2.5927 -1.1810
Cl 2.4577 -1.4084 -0.4482
H -1.6688 0.1679 -0.9732
H 0.7484 -0.4676 -1.7231
C 1.0459 -0.3267 -0.6840
C -1.2692 0.2674 0.0419
H -0.0135 2.0268 -1.6915
C 1.4878 1.1074 -0.4432
H -0.5208 1.8359 1.3007
H 2.3150 1.3460 -1.1107
S -0.7689 -2.3818 -0.1310
H 1.1663 -3.4341 0.8709
H 0.2244 -0.7143 1.2609
C -0.1137 -0.7261 0.2213
H -0.0805 -3.0331 2.0834
C 0.3269 2.0740 -0.6526
C -0.8347 1.7120 0.2602
H -0.3198 -4.3981 0.9838
H 0.6464 3.0985 -0.4674

Rotational constants (GHz): 1.299, 0.500, 0.380

C/C(=C/[SiH3])C(F)(F)F, C4H7F3Si

15
C/C(=C/[SiH3])C(F)(F)F
Si -0.1066 1.1921 2.0358
C -0.1025 -0.1630 -0.5602
F 1.3007 -1.0214 1.1509
F 2.0110 -1.1319 -0.8782
H -1.2671 1.4731 -0.1943
C 0.9088 -1.1814 -0.1169
C -0.5379 0.8043 0.2556
H 1.3207 1.5126 2.1999
H -1.0180 -1.3242 -2.1119
H -1.2769 0.4217 -2.2419
F 0.4213 -2.4254 -0.2231
H -0.4843 0.0926 2.9390
C -0.5559 -0.3466 -1.9780
H -0.9014 2.3850 2.3876
H 0.2881 -0.2876 -2.6644

Rotational constants (GHz): 2.484, 1.256, 0.993